# Electron affinities of radicals (calculated, gas phase, 298.15 K, ±0.02 eV)

radical                     anion                        electron affinity (eV)
[CH2]C(=O)NCC=C=CCCl        [CH2-]C(=O)NCC=C=CCCl        1.824
CC(=O)[CH]C=C=CCC(C)(C)C    CC(=O)[CH-]C=C=CCC(C)(C)C    1.845
[CH2]C(=O)CCC=C=CCF         [CH2-]C(=O)CCC=C=CCF         1.996
[CH2]C(=O)CC=C=CCC(C)(C)C   [CH2-]C(=O)CC=C=CCC(C)(C)C   2.038
CC(=O)[CH]CC=C=CCF          CC(=O)[CH-]CC=C=CCF          2.043
CC(=O)[CH]C=C=CCOc1ccccc1   CC(=O)[CH-]C=C=CCOc1ccccc1   2.121
[CH2]C(=O)CCC=C=CC(F)F      [CH2-]C(=O)CCC=C=CC(F)F      2.133
CC(=O)[CH]CC=C=CC(F)F       CC(=O)[CH-]CC=C=CC(F)F       2.187
CC(=O)[CH]C=C=CO            CC(=O)[CH-]C=C=CO            2.213
[CH2]C(=O)CC=C=CCOc1ccccc1  [CH2-]C(=O)CC=C=CCOc1ccccc1  2.232
CC(=O)CC=C=C[O]             CC(=O)CC=C=C[O-]             2.276
[CH2]C(=O)CC=C=CO           [CH2-]C(=O)CC=C=CO           2.504
CC(=O)[N]CC=C=CCCl          CC(=O)[N-]CC=C=CCCl          3.041